Distorted molecules, computed positions (Å) and forces (kcal/mol/Å, ±0.2). Atoms in the order of the SMILES, hydrogens last

C#CC(=O)CCC:

Energy above the relaxed shape: 5.6 kcal/mol

15
positions, forces
C -3.091 -0.741 1.918 -47.9 -19.7 66.5
C -2.405 -0.389 1.020 34.8 13.5 -54.7
C -1.513 -0.037 -0.089 -29.3 27.5 -36.9
O -1.934 0.340 -1.193 5.5 -18.7 41.1
C -0.076 -0.067 0.204 50.5 -8.4 13.4
C 0.843 0.304 -0.980 -10.4 43.2 40.6
C 2.316 0.250 -0.613 -7.5 -10.5 -12.5
H -3.722 -1.005 2.773 15.4 5.3 -22.5
H 0.172 0.592 1.077 -10.3 -11.1 -13.3
H 0.188 -1.092 0.548 -4.9 10.9 -1.0
H 0.607 -0.290 -1.799 -5.5 -28.8 -33.0
H 0.582 1.327 -1.292 1.4 -5.6 2.0
H 2.573 -0.758 -0.302 6.8 -2.8 -3.0
H 2.914 0.567 -1.464 3.2 -6.4 -1.5
H 2.579 0.905 0.190 -1.7 11.5 14.7

CC[C@@H](C)C=[N+]=[N-]:

Energy above the relaxed shape: 209.9 kcal/mol

17
positions, forces
C 0.896 1.040 -1.321 -105.8 -72.2 -118.4
C 0.962 -0.140 -0.523 223.9 192.2 62.4
C -0.162 -0.454 -0.048 -359.9 -144.1 211.4
C -0.060 -1.659 1.293 118.1 17.6 -121.0
C -1.128 0.654 0.887 1.2 -46.8 -122.1
N -2.194 0.988 -0.012 570.7 -196.8 464.1
N -2.946 1.316 -0.551 -516.9 209.4 -381.8
H 0.194 0.428 -2.384 32.4 40.6 48.5
H 0.219 1.808 -1.195 -30.0 30.0 33.0
H 1.604 1.362 -1.922 98.9 30.0 -46.4
H 1.553 0.473 0.604 -21.4 -42.8 -54.2
H 1.666 -0.798 -0.753 60.1 -71.3 -32.0
H -0.953 -0.990 -0.745 35.5 28.9 19.5
H 0.531 -1.062 1.940 20.2 9.1 18.4
H -0.797 -2.053 1.866 -68.6 -22.2 15.6
H 0.669 -2.500 0.838 -38.0 36.2 28.6
H -0.872 1.063 1.879 -20.4 2.1 -25.6

COC(=O)[C@@](N)(O)CN:

Energy above the relaxed shape: 49.0 kcal/mol

19
positions, forces
C 2.963 -0.339 -0.636 -0.1 0.5 -0.1
O 1.786 0.433 -0.366 4.3 -4.6 -0.8
C 0.701 -0.288 -0.078 28.9 20.0 -13.5
O 0.688 -1.494 -0.034 -1.1 -2.3 -0.8
C -0.532 0.597 0.127 51.7 -12.7 -27.0
N -0.176 1.691 0.976 -10.0 -8.1 4.2
O -0.957 1.027 -1.156 -4.3 -4.5 6.3
C -1.418 -0.428 0.690 -169.5 157.7 60.2
N -2.212 -1.138 -0.203 29.1 -55.6 -37.0
H 2.789 -1.005 -1.477 0.0 0.2 -0.1
H 3.735 0.383 -0.871 0.9 0.0 -0.1
H 3.233 -0.926 0.237 0.3 -0.1 0.1
H 0.614 2.186 0.585 0.3 -2.6 -1.4
H -0.955 2.337 1.024 -1.5 -1.6 1.0
H -1.583 0.343 -1.445 -1.4 1.5 -0.5
H -2.426 0.494 1.068 54.1 -42.4 -12.2
H -1.263 -0.693 1.678 26.3 -31.6 34.9
H -3.134 -1.442 0.073 5.2 8.2 11.1
H -1.619 -1.953 -0.280 -13.3 -22.0 -24.3

O=C(F)C(=O)c1ccc([N+](=O)[O-])cc1:

Energy above the relaxed shape: 27.2 kcal/mol

18
positions, forces
O 1.786 2.796 -1.424 2.2 2.9 -2.6
C 1.947 2.735 -0.253 -11.9 7.7 -19.5
F 2.376 3.772 0.458 2.8 2.4 2.5
C 1.778 1.493 0.630 -256.1 50.0 -303.8
O 2.457 1.363 1.436 281.4 -55.0 336.3
C 0.715 0.514 0.290 -17.9 -7.9 -13.0
C 0.715 -0.691 1.000 0.0 3.3 -2.0
C -0.265 -1.640 0.766 -0.4 -0.3 0.0
C -1.242 -1.354 -0.178 0.0 -0.5 0.3
N -2.294 -2.354 -0.429 0.8 0.9 0.0
O -2.235 -3.399 0.199 -0.2 -0.8 0.3
O -3.155 -2.072 -1.247 -0.3 -0.2 -0.2
C -1.271 -0.170 -0.892 -0.7 0.7 -0.8
C -0.277 0.772 -0.657 0.0 -2.1 1.7
H 1.490 -0.865 1.732 0.3 -0.7 0.7
H -0.288 -2.580 1.293 -0.1 0.1 0.0
H -2.053 0.002 -1.615 0.0 -0.3 0.2
H -0.279 1.695 -1.216 0.3 -0.2 0.1

NC(=O)c1cc(-c2ccncc2)no1:

Energy above the relaxed shape: 124.0 kcal/mol

21
positions, forces
N -3.000 3.222 -1.603 237.0 77.9 99.8
C -1.708 3.177 -0.799 -101.1 -163.9 -96.3
O -1.083 4.083 -0.502 57.5 100.0 40.0
C -1.167 1.657 -0.624 -119.1 85.8 -11.9
C -0.141 1.326 0.101 24.9 -102.0 -39.1
C -0.214 -0.186 -0.205 1.6 -3.5 61.0
C 0.797 -1.148 0.360 -17.2 -6.5 -30.9
C 1.988 -0.841 0.986 -49.0 -16.7 -22.2
C 2.781 -1.912 1.440 -42.5 62.4 -31.7
N 2.497 -3.118 1.239 -1.3 -47.1 -27.0
C 1.379 -3.301 0.471 196.1 -327.7 140.7
C 0.540 -2.543 0.120 -250.0 220.3 -90.2
N -1.369 -0.688 -0.683 35.5 99.0 5.7
O -2.085 0.734 -0.977 44.2 -37.5 2.8
H -3.367 2.444 -1.772 -107.6 -166.5 -39.9
H -3.161 4.120 -1.490 -66.8 108.2 -8.5
H 0.680 1.949 0.329 15.0 5.0 11.2
H 2.196 0.168 1.108 19.9 36.1 11.4
H 3.664 -1.674 1.818 84.8 18.4 51.9
H 1.179 -4.450 0.561 1.4 45.9 -24.8
H -0.495 -2.875 -0.193 36.6 12.5 -1.9

CC(C)(C)[C@@H]1O[C@H]1[C@@H]1CO1:

Energy above the relaxed shape: 26.8 kcal/mol

24
positions, forces
C 0.810 -0.852 1.910 60.9 3.3 -8.5
C 1.075 -0.711 0.377 -37.8 -22.0 18.7
C 1.987 0.471 0.030 -45.6 -2.0 158.8
C 1.675 -2.002 -0.203 -11.3 -10.7 25.7
C -0.334 -0.566 -0.180 -4.5 -10.3 -38.8
O -0.305 -0.246 -1.601 -31.6 23.7 24.6
C -0.901 0.736 -0.606 109.2 -39.9 -4.8
C -2.283 0.903 -0.615 -112.0 4.9 -29.7
C -2.888 2.181 -1.058 -58.0 -9.2 -19.9
O -2.856 1.840 0.295 11.6 1.8 28.9
H 0.415 0.064 2.324 -6.7 4.2 1.6
H 0.206 -1.700 2.166 -12.3 -8.1 -2.0
H 1.804 -1.031 2.393 -16.4 4.2 -3.1
H 2.938 0.229 0.431 25.3 -2.5 0.9
H 1.621 1.360 0.668 13.9 -23.2 -29.1
H 1.990 0.653 -0.925 3.4 26.5 -120.0
H 2.638 -2.165 0.259 7.6 -3.6 4.6
H 1.063 -2.919 -0.029 5.6 17.9 0.4
H 1.843 -1.925 -1.248 0.2 4.9 -23.5
H -1.106 -1.400 -0.022 31.1 26.9 7.2
H -0.217 1.600 -0.524 -19.8 -7.6 2.3
H -2.968 0.018 -0.736 27.7 16.0 0.7
H -2.296 3.005 -1.335 23.2 18.1 -6.4
H -3.943 2.269 -1.491 36.1 -13.2 11.5

OB(O)C[C@@H](O)[C@@H]1CO1:

Energy above the relaxed shape: 119.2 kcal/mol

18
positions, forces
O -2.478 -2.231 -0.913 132.1 22.2 128.7
B -1.969 -0.977 -0.606 6.2 -32.6 -48.1
O -2.499 0.045 -1.370 2.3 -20.9 22.6
C -0.602 -0.950 0.301 -15.8 -16.3 -42.4
C 0.284 0.231 -0.151 -85.7 75.3 231.7
O -0.593 1.582 -0.010 -211.0 -320.4 100.2
C 1.355 0.431 1.050 31.4 35.4 -210.3
C 2.815 1.044 0.519 -259.1 -164.2 -188.0
O 2.321 -0.387 0.557 96.0 -7.9 33.9
H -3.115 -2.329 -1.486 -120.2 -5.5 -106.1
H -2.130 0.878 -1.106 10.3 18.9 5.1
H -0.033 -1.983 0.250 -26.3 50.3 -0.3
H -0.993 -0.812 1.294 9.7 4.4 17.4
H 0.653 0.124 -1.039 55.5 -4.0 -116.2
H -0.093 2.136 -0.277 233.2 262.8 -122.5
H 1.056 0.398 2.000 -23.4 -1.4 85.6
H 3.306 1.438 1.145 167.2 99.8 203.3
H 2.846 1.370 -0.512 -2.3 3.8 5.6

COC(=O)/C=C/c1cccc(C(N)=O)c1:

Energy above the relaxed shape: 63.7 kcal/mol

26
positions, forces
C -4.641 0.186 3.010 30.0 113.3 -10.3
O -3.602 0.260 1.867 -70.7 -1.9 64.1
C -2.387 0.057 2.334 30.2 6.0 -65.4
O -2.005 -0.180 3.438 -11.0 -2.7 27.2
C -1.509 0.163 1.127 91.1 -31.3 74.9
C -0.164 -0.096 1.367 -25.3 25.4 -4.1
C 0.891 -0.017 0.332 84.2 -36.4 106.7
C 2.315 -0.206 0.750 -101.4 -23.7 85.0
C 3.256 -0.356 -0.183 -42.4 27.8 -37.0
C 2.994 -0.113 -1.523 -6.0 3.7 -59.6
C 1.648 0.133 -1.967 30.4 -26.6 16.4
C 1.148 0.315 -3.427 170.7 -68.9 89.9
N 2.169 -0.158 -4.220 -82.2 66.6 -97.8
O 0.213 0.897 -3.732 -115.3 59.2 -45.0
C 0.690 0.021 -0.965 -27.1 44.9 -69.0
H -4.384 1.104 3.799 -8.7 -58.7 -45.1
H -4.521 -0.736 3.504 -9.9 -23.0 6.8
H -5.588 0.541 2.533 18.0 -28.0 9.6
H -1.868 0.352 0.182 -22.4 9.8 -39.8
H 0.178 -0.253 2.428 -12.8 1.4 -29.5
H 2.445 -0.465 1.908 3.3 20.1 -62.6
H 4.211 -0.454 0.064 89.9 -17.6 27.1
H 3.915 -0.141 -2.202 -39.1 4.4 17.1
H 2.801 -0.827 -4.048 52.5 -61.6 38.6
H 1.938 -0.135 -5.228 5.3 3.5 21.3
H -0.285 0.312 -1.234 -31.2 -5.8 -19.4